Torsional energies of C#C/C=C/c1ccccc1, calculated (gas phase, the rest relaxed at each angle, atoms numbered as in the SMILES, hydrogens last, ±0.004 eV)

C3-C4-C5-C6 angle (degrees): relative energy (eV)
-150: 0.015
-120: 0.102
-90: 0.176
-60: 0.103
-30: 0.015
0: 0.000
30: 0.015
60: 0.103
90: 0.176
120: 0.102
150: 0.015
180: 0.000